# Geometry, calculated (gas phase, Å, at the energy minimum)

33
C10H19NO3
H -0.6202 2.7420 -0.8860
C -0.2867 2.0177 -0.1326
H 0.6484 -1.9292 -1.4434
H -1.9754 2.4782 1.0276
H 1.4073 1.3511 -1.2381
H -0.0895 0.6425 -1.7547
H 2.4344 -1.5708 0.5968
C 0.0913 -1.5538 -0.5856
H -1.1577 1.0352 1.5528
C 3.0703 0.4528 0.8508
C -2.3611 -0.8036 -0.0038
H 4.1099 0.1524 0.9711
O 0.4629 -3.7956 -0.0420
C 0.7895 -0.3251 -0.0114
H -3.5076 0.9489 0.3389
H -2.1082 -1.0909 1.0188
O -0.0521 -2.4560 1.5798
H 2.6433 0.6169 1.8390
H -3.3374 -1.2460 -0.2080
H -1.4255 -0.9174 -1.9419
H 2.6977 -0.7273 -0.9154
C -1.3821 -1.4466 -0.9887
N 0.1883 -2.6919 0.4049
H -2.5852 1.0264 -1.1354
O 0.5447 2.6749 0.8207
C -2.5299 0.7192 -0.0858
H 1.2968 3.0508 0.3593
H 3.0637 1.4081 0.3273
C 2.2905 -0.6116 0.0938
H 0.4103 -0.1685 0.9985
H -1.7077 -2.4653 -1.2076
C 0.4773 0.9153 -0.8630
C -1.5004 1.5671 0.6633

Structure: CC[C@H]1C[C@H](O)CCCC[C@@H]1[N+](=O)[O-]

33
C10H19NO3
C 1.3220 -1.5123 -1.1274
H 0.7454 0.8897 -0.4948
H 2.0492 -2.2916 -1.3583
H -2.2073 -0.9231 -0.4545
H 2.0372 2.7819 2.4010
H -1.2730 1.9232 -0.9542
H 2.2935 -0.9085 0.6673
H -0.3377 0.0789 -2.6432
C -0.0202 -1.8772 -1.7677
H -1.5713 -1.0966 -2.9973
O -2.8521 2.5017 0.6539
O 1.3102 -2.7102 0.9006
H -0.2735 1.8946 2.1720
H 2.0931 1.0328 2.2340
H 0.2022 -2.4449 -2.6720
H 1.7077 -0.5975 -1.5823
C -1.8852 -0.1373 -1.1371
C 1.8301 1.9578 1.7208
N -2.3450 1.3919 0.7132
H -2.7866 0.2279 -1.6325
H -0.5664 -2.5620 -1.1148
C -0.9378 -0.7189 -2.1939
C 1.3420 -1.3789 0.3899
H 1.1745 -2.6662 1.8496
C 0.3700 1.9621 1.2914
H 0.1376 2.9130 0.8058
H 0.3518 -0.4614 2.0537
H 2.4898 2.0596 0.8583
C -1.3228 1.0301 -0.3344
H -0.7153 -1.1575 0.8716
O -2.5936 0.5542 1.5689
C 0.1944 -0.5707 0.9773
C 0.0369 0.8152 0.3350

Structure: CC[C@H]1C[C@@H](O)CCCC[C@H]1[N+](=O)[O-]